## Calculated geometry (gas phase, Å, at the energy minimum)

### N#Cc1ccc(COC(=S)CCF)cc1, C11H10FNOS

Rotational constants (GHz): 0.941, 0.302, 0.266

25
C11H10FNOS
C 0.019 2.279 -0.718
N 2.117 4.905 -1.722
H 2.082 0.904 2.244
S 1.237 -2.347 0.202
C -0.452 1.200 0.014
C -1.367 -3.016 -0.439
C 1.230 2.879 -0.369
C -1.445 -2.525 -1.869
H -1.382 0.725 -0.266
F -1.913 -1.217 -1.887
H -0.462 -2.533 -2.336
C 1.720 3.999 -1.120
C 1.497 1.302 1.426
H -2.140 -3.132 -2.447
H -1.037 -4.053 -0.457
C -0.237 -0.431 1.924
C 1.972 2.388 0.707
C 0.284 0.707 1.089
H 2.914 2.850 0.963
H -2.350 -2.954 0.025
O -1.019 -1.354 1.155
C -0.378 -2.206 0.355
H -0.933 -0.068 2.678
H 0.584 -0.962 2.403
H -0.544 2.660 -1.557

### SC1=C[C@@H](S)C1, C4H6S2

Rotational constants (GHz): 8.297, 1.028, 0.993

12
C4H6S2
H -1.340 0.845 -1.324
H 0.746 -1.613 -1.801
C -0.577 0.151 -0.974
S -0.245 -0.928 -2.385
C 0.285 0.237 0.913
H 1.379 1.445 -0.619
C 0.598 0.786 -0.273
C -0.923 -0.515 0.397
H 1.888 1.143 2.305
S 0.897 0.275 2.539
H -0.829 -1.599 0.392
H -1.881 -0.227 0.830

### CC(C)(C)c1cnc(C(=O)CS)nc1/N=C/c1nnon1, C12H14N6O2S

Rotational constants (GHz): 0.366, 0.163, 0.122

35
C12H14N6O2S
C 1.845 -0.697 2.080
H 0.854 -0.867 2.492
C -2.130 -0.282 1.531
C -0.408 0.132 0.079
H 3.440 -1.075 -0.955
S -1.178 1.946 -4.800
N -1.178 0.991 -0.581
C 0.972 -0.003 -0.165
H 2.544 -1.363 2.587
H 3.944 -1.549 0.662
N 0.690 1.707 -1.846
H -1.519 4.143 -3.833
H 1.470 -2.638 -0.769
N -2.403 -2.353 2.950
O -4.269 -1.794 3.868
C -0.596 1.738 -1.511
C 1.431 -2.421 0.299
H 0.421 -2.597 0.658
H -2.591 0.668 1.267
O -2.540 3.069 -1.776
H -2.515 1.926 -4.749
H 2.106 -3.109 0.809
C -2.831 -1.115 2.498
N -3.251 -2.767 3.766
H 2.493 0.837 -1.437
N -3.959 -0.772 3.052
C 1.449 0.847 -1.162
H 2.145 0.331 2.289
C -1.474 2.734 -2.234
N -1.030 -0.697 1.040
C 3.330 -0.843 0.105
C 1.880 -0.980 0.572
C -0.968 3.251 -3.555
H 3.726 0.157 0.288
H 0.100 3.445 -3.519